Computed reaction enthalpies from bond strengths (gas phase, 298.15 K, bond dissociation enthalpies in kcal/mol, from a machine-learned potential, ±0.6 kcal/mol)

COC(=O)c1nc2ccc(Br)cc2[nH]1 + chlorine, ClCl -> O=C(OCCl)c1nc2ccc(Br)cc2[nH]1 + hydrogen chloride, Cl: ΔH -27.3 kcal/mol
  broken: C-H in COC(=O)c1nc2ccc(Br)cc2[nH]1 99.6, Cl-Cl in chlorine, ClCl 57.8
  formed: C-Cl in O=C(OCCl)c1nc2ccc(Br)cc2[nH]1 81.7, H-Cl in hydrogen chloride, Cl 103.0